# Conformers (calculated, isolated molecules, atoms numbered as in the SMILES, hydrogens last, ±0.1 kcal/mol)

## C=CCC(=O)N(C)CCc1ccccc1

conformer: shape, energy above the lowest (kcal/mol)
1: C1-C2-C3-C4 126°; C2-C3-C4-O5 3°; C3-C4-N6-C7 179°; C4-N6-C8-C9 97°; N6-C8-C9-C10 -67°, 0.00
2: C1-C2-C3-C4 127°; C2-C3-C4-O5 91°; C3-C4-N6-C7 2°; C4-N6-C8-C9 -80°; N6-C8-C9-C10 -56°, 0.12
3: C1-C2-C3-C4 128°; C2-C3-C4-O5 9°; C3-C4-N6-C7 4°; C4-N6-C8-C9 -68°; N6-C8-C9-C10 -49°, 0.48
4: C1-C2-C3-C4 4°; C2-C3-C4-O5 -105°; C3-C4-N6-C7 -6°; C4-N6-C8-C9 117°; N6-C8-C9-C10 -53°, 0.52
5: C1-C2-C3-C4 124°; C2-C3-C4-O5 98°; C3-C4-N6-C7 -4°; C4-N6-C8-C9 81°; N6-C8-C9-C10 56°, 0.92

## C=CCC(=O)N(C)COC

1: C1-C2-C3-C4 129°; C2-C3-C4-O5 95°; C3-C4-N6-C7 -8°; C4-N6-C8-O9 105°; N6-C8-O9-C10 -70°, 0.00
2: C1-C2-C3-C4 128°; C2-C3-C4-O5 91°; C3-C4-N6-C7 180°; C4-N6-C8-O9 -76°; N6-C8-O9-C10 -64°, 0.13
3: C1-C2-C3-C4 -129°; C2-C3-C4-O5 -92°; C3-C4-N6-C7 -180°; C4-N6-C8-O9 116°; N6-C8-O9-C10 -70°, 0.31
4: C1-C2-C3-C4 -130°; C2-C3-C4-O5 -3°; C3-C4-N6-C7 10°; C4-N6-C8-O9 -103°; N6-C8-O9-C10 69°, 0.40
5: C1-C2-C3-C4 131°; C2-C3-C4-O5 82°; C3-C4-N6-C7 -176°; C4-N6-C8-O9 112°; N6-C8-O9-C10 -68°, 0.68

## C=CCC(=O)N(C)COc1ccccc1

1: C1-C2-C3-C4 2°; C2-C3-C4-O5 100°; C3-C4-N6-C7 -3°; C4-N6-C8-O9 -125°; N6-C8-O9-C10 73°, 0.00
2: C1-C2-C3-C4 128°; C2-C3-C4-O5 102°; C3-C4-N6-C7 0°; C4-N6-C8-O9 -122°; N6-C8-O9-C10 70°, 0.47
3: C1-C2-C3-C4 -6°; C2-C3-C4-O5 97°; C3-C4-N6-C7 -1°; C4-N6-C8-O9 123°; N6-C8-O9-C10 -70°, 0.68
4: C1-C2-C3-C4 131°; C2-C3-C4-O5 98°; C3-C4-N6-C7 -173°; C4-N6-C8-O9 -80°; N6-C8-O9-C10 178°, 1.34
5: C1-C2-C3-C4 131°; C2-C3-C4-O5 101°; C3-C4-N6-C7 175°; C4-N6-C8-O9 86°; N6-C8-O9-C10 -171°, 1.71

## C=CCC(=O)N(C)C[N+](=O)[O-]

1: C1-C2-C3-C4 5°; C2-C3-C4-O5 -102°; C3-C4-N6-C7 -16°; C4-N6-C8-N9 87°; N6-C8-N9-O10 -1°, 0.00
2: C1-C2-C3-C4 129°; C2-C3-C4-O5 99°; C3-C4-N6-C7 -13°; C4-N6-C8-N9 85°; N6-C8-N9-O10 177°, 0.04
3: C1-C2-C3-C4 128°; C2-C3-C4-O5 3°; C3-C4-N6-C7 -14°; C4-N6-C8-N9 81°; N6-C8-N9-O10 -1°, 0.22
4: C1-C2-C3-C4 -4°; C2-C3-C4-O5 102°; C3-C4-N6-C7 -11°; C4-N6-C8-N9 84°; N6-C8-N9-O10 177°, 0.31
5: C1-C2-C3-C4 -130°; C2-C3-C4-O5 -3°; C3-C4-N6-C7 -13°; C4-N6-C8-N9 83°; N6-C8-N9-O10 177°, 0.36

## C=CCCC(=O)N(C)CC(F)(F)F

1: C1-C2-C3-C4 -117°; C2-C3-C4-C5 -69°; C3-C4-C5-O6 -11°; C4-C5-N7-C8 -2°; C5-N7-C9-C10 100°, 0.00
2: C1-C2-C3-C4 116°; C2-C3-C4-C5 71°; C3-C4-C5-O6 1°; C4-C5-N7-C8 -4°; C5-N7-C9-C10 99°, 0.18
3: C1-C2-C3-C4 117°; C2-C3-C4-C5 177°; C3-C4-C5-O6 -7°; C4-C5-N7-C8 -2°; C5-N7-C9-C10 100°, 0.30
4: C1-C2-C3-C4 -119°; C2-C3-C4-C5 -179°; C3-C4-C5-O6 -4°; C4-C5-N7-C8 -4°; C5-N7-C9-C10 99°, 0.31
5: C1-C2-C3-C4 -116°; C2-C3-C4-C5 -70°; C3-C4-C5-O6 -7°; C4-C5-N7-C8 -180°; C5-N7-C9-C10 94°, 0.56

## C=CCCC(=O)N(C)CC1CC1

1: C1-C2-C3-C4 118°; C2-C3-C4-C5 176°; C3-C4-C5-O6 0°; C4-C5-N7-C8 10°; C5-N7-C9-C10 -96°, 0.00
2: C1-C2-C3-C4 0°; C2-C3-C4-C5 -179°; C3-C4-C5-O6 -2°; C4-C5-N7-C8 -10°; C5-N7-C9-C10 96°, 0.11
3: C1-C2-C3-C4 119°; C2-C3-C4-C5 176°; C3-C4-C5-O6 -2°; C4-C5-N7-C8 13°; C5-N7-C9-C10 -85°, 0.27
4: C1-C2-C3-C4 118°; C2-C3-C4-C5 178°; C3-C4-C5-O6 -1°; C4-C5-N7-C8 -12°; C5-N7-C9-C10 86°, 0.27
5: C1-C2-C3-C4 119°; C2-C3-C4-C5 178°; C3-C4-C5-O6 1°; C4-C5-N7-C8 177°; C5-N7-C9-C10 93°, 0.35